**Effects of one substituent (calculated, gas phase, 298.15 K, ±2 kJ/mol)**

**Bond dissociation enthalpy**

substituent: molecule, product, bond dissociation enthalpy (kJ/mol)
fluoro: COC(N)C(=O)OCF, CO[CH]C(=O)OCF + [NH2], 329
trifluoromethyl: COC(N)C(=O)OCC(F)(F)F, CO[CH]C(=O)OCC(F)(F)F + [NH2], 329
nitro: COC(N)C(=O)OC[N+](=O)[O-], CO[CH]C(=O)OC[N+](=O)[O-] + [NH2], 329
chloro: COC(N)C(=O)OCCl, CO[CH]C(=O)OCCl + [NH2], 329
cyano: COC(N)C(=O)OCC#N, CO[CH]C(=O)OCC#N + [NH2], 329
bromo: COC(N)C(=O)OCBr, CO[CH]C(=O)OCBr + [NH2], 330
methylthio: COC(N)C(=O)OCSC, CO[CH]C(=O)OCSC + [NH2], 330
hydroxy: COC(N)C(=O)OCO, CO[CH]C(=O)OCO + [NH2], 330
mercapto: COC(N)C(=O)OCS, CO[CH]C(=O)OCS + [NH2], 331
hydroxymethyl: COC(N)C(=O)OCCO, CO[CH]C(=O)OCCO + [NH2], 331
H: COC(=O)C(N)OC, CO[CH]C(=O)OC + [NH2], 331
methoxy: COCOC(=O)C(N)OC, CO[CH]C(=O)OCOC + [NH2], 331
methylsulfonyl: COC(N)C(=O)OCS(C)(=O)=O, CO[CH]C(=O)OCS(C)(=O)=O + [NH2], 331
ethynyl: C#CCOC(=O)C(N)OC, C#CCOC(=O)[CH]OC + [NH2], 332
amino: COC(N)C(=O)OCN, CO[CH]C(=O)OCN + [NH2], 332
acetamido: COC(N)C(=O)OCNC(C)=O, CO[CH]C(=O)OCNC(C)=O + [NH2], 332
tert-butyl: COC(N)C(=O)OCC(C)(C)C, CO[CH]C(=O)OCC(C)(C)C + [NH2], 333
acetoxy: COC(N)C(=O)OCOC(C)=O, CO[CH]C(=O)OCOC(C)=O + [NH2], 333
vinyl: C=CCOC(=O)C(N)OC, C=CCOC(=O)[CH]OC + [NH2], 333
methyl: CCOC(=O)C(N)OC, CCOC(=O)[CH]OC + [NH2], 333
ethyl: CCCOC(=O)C(N)OC, CCCOC(=O)[CH]OC + [NH2], 333
isopropyl: COC(N)C(=O)OCC(C)C, CO[CH]C(=O)OCC(C)C + [NH2], 334
carboxy: COC(N)C(=O)OCC(=O)O, CO[CH]C(=O)OCC(=O)O + [NH2], 334
dimethylamino: COC(N)C(=O)OCN(C)C, CO[CH]C(=O)OCN(C)C + [NH2], 334
aminomethyl: COC(N)C(=O)OCCN, CO[CH]C(=O)OCCN + [NH2], 334
formyl: COC(N)C(=O)OCC=O, CO[CH]C(=O)OCC=O + [NH2], 334
benzyl: COC(N)C(=O)OCCc1ccccc1, CO[CH]C(=O)OCCc1ccccc1 + [NH2], 334
cyclopropyl: COC(N)C(=O)OCC1CC1, CO[CH]C(=O)OCC1CC1 + [NH2], 335
phenyl: COC(N)C(=O)OCc1ccccc1, CO[CH]C(=O)OCc1ccccc1 + [NH2], 335
acetyl: COC(N)C(=O)OCC(C)=O, CO[CH]C(=O)OCC(C)=O + [NH2], 335
methoxycarbonyl: COC(=O)COC(=O)C(N)OC, CO[CH]C(=O)OCC(=O)OC + [NH2], 336
carbamoyl: COC(N)C(=O)OCC(N)=O, CO[CH]C(=O)OCC(N)=O + [NH2], 337

**Deprotonation enthalpy**

substituent: molecule, product, deprotonation enthalpy (kJ/mol)
nitro: CCC(C)CC[N+](=O)[O-], CCC(C)C[CH-][N+](=O)[O-], 1481
formyl: CCC(C)CCC=O, CCC(C)C[CH-]C=O, 1513
acetyl: CCC(C)CCC(C)=O, CCC(C)C[CH-]C(C)=O, 1523
methylsulfonyl: CCC(C)CCS(C)(=O)=O, CCC(C)C[CH-]S(C)(=O)=O, 1533
carboxy: CCC(C)CCC(=O)O, CCC(C)C[CH-]C(=O)O, 1534
methoxycarbonyl: CCC(C)CCC(=O)OC, CCC(C)C[CH-]C(=O)OC, 1547
carbamoyl: CCC(C)CCC(N)=O, CCC(C)C[CH-]C(N)=O, 1558
cyano: CCC(C)CCC#N, CCC(C)C[CH-]C#N, 1562

**Hydration of the carbonyl group with O**

substituent: molecule | product | reaction enthalpy (kJ/mol)
carboxymethyl: CCC(=O)CC(=O)O | CCC(O)(O)CC(=O)O | -36
H: propanal, CCC=O | CCC(O)O | -28
methoxymethyl: CCC(=O)COC | CCC(O)(O)COC | -28
fluoromethyl: CCC(=O)CF | CCC(O)(O)CF | -27
carboxy: CCC(=O)C(=O)O | CCC(O)(O)C(=O)O | -26
hydroxymethyl: CCC(=O)CO | CCC(O)(O)CO | -25
2-hydroxyethyl: CCC(=O)CCO | CCC(O)(O)CCO | -20
ethyl: CCC(=O)CC | CCC(O)(O)CC | -19
vinyl: C=CC(=O)CC | C=CC(O)(O)CC | -14